**Acidities of C1CCC2CCCCC3CCNCC23CC1, computed (gas phase, 298.15 K, from a machine-learned potential, ±0.03 eV)**

ion formed: atom, deprotonation enthalpy (eV)
C1CCC2CCCCC3CC[N-]CC23CC1: N, 16.707